# Bond dissociation enthalpy by substituent, computed (isolated molecules, 298.15 K, ±0.02 eV)

| substituent | molecule | product | bond dissociation enthalpy (eV) |
| --- | --- | --- | --- |
| H | SN1CCNCC1 | SN1C[CH]NCC1 + [H] | 3.931 |
| methyl | CN1CCN(S)CC1 | CN1[CH]CN(S)CC1 + [H] | 3.947 |
| phenyl | SN1CCN(c2ccccc2)CC1 | SN1C[CH]N(c2ccccc2)CC1 + [H] | 3.963 |
| tert-butyl | CC(C)(C)N1CCN(S)CC1 | CC(C)(C)N1[CH]CN(S)CC1 + [H] | 3.995 |
| vinyl | C=CN1CCN(S)CC1 | C=CN1[CH]CN(S)CC1 + [H] | 3.998 |
| carbamoyl | NC(=O)N1CCN(S)CC1 | NC(=O)N1[CH]CN(S)CC1 + [H] | 4.008 |
| aminomethyl | NCN1CCN(S)CC1 | NCN1[CH]CN(S)CC1 + [H] | 4.016 |
| ethyl | CCN1CCN(S)CC1 | CCN1[CH]CN(S)CC1 + [H] | 4.036 |
| dimethylamino | CN(C)N1CCN(S)CC1 | CN(C)N1[CH]CN(S)CC1 + [H] | 4.039 |
| acetyl | CC(=O)N1CCN(S)CC1 | CC(=O)N1[CH]CN(S)CC1 + [H] | 4.041 |
| hydroxymethyl | OCN1CCN(S)CC1 | OCN1[CH]CN(S)CC1 + [H] | 4.052 |
| isopropyl | CC(C)N1CCN(S)CC1 | CC(C)N1[CH]CN(S)CC1 + [H] | 4.056 |
| cyclopropyl | SN1CCN(C2CC2)CC1 | SN1C[CH]N(C2CC2)CC1 + [H] | 4.058 |
| benzyl | SN1CCN(Cc2ccccc2)CC1 | SN1C[CH]N(Cc2ccccc2)CC1 + [H] | 4.061 |
| methylthio | CSN1CCN(S)CC1 | CSN1[CH]CN(S)CC1 + [H] | 4.070 |
| amino | NN1CCN(S)CC1 | NN1[CH]CN(S)CC1 + [H] | 4.071 |
| methoxycarbonyl | COC(=O)N1CCN(S)CC1 | COC(=O)N1[CH]CN(S)CC1 + [H] | 4.091 |
| nitro | O=[N+]([O-])N1CCN(S)CC1 | O=[N+]([O-])N1[CH]CN(S)CC1 + [H] | 4.095 |
| ethynyl | C#CN1CCN(S)CC1 | C#CN1[CH]CN(S)CC1 + [H] | 4.099 |
| acetoxy | CC(=O)ON1CCN(S)CC1 | CC(=O)ON1[CH]CN(S)CC1 + [H] | 4.107 |
| mercapto | SN1CCN(S)CC1 | SN1[CH]CN(S)CC1 + [H] | 4.111 |
| acetamido | CC(=O)NN1CCN(S)CC1 | CC(=O)NN1[CH]CN(S)CC1 + [H] | 4.119 |
| carboxy | O=C(O)N1CCN(S)CC1 | O=C(O)N1[CH]CN(S)CC1 + [H] | 4.124 |
| methylsulfonyl | CS(=O)(=O)N1CCN(S)CC1 | CS(=O)(=O)N1[CH]CN(S)CC1 + [H] | 4.145 |
| cyano | N#CN1CCN(S)CC1 | N#CN1[CH]CN(S)CC1 + [H] | 4.158 |
| methoxy | CON1CCN(S)CC1 | CON1[CH]CN(S)CC1 + [H] | 4.172 |
| hydroxy | ON1CCN(S)CC1 | ON1[CH]CN(S)CC1 + [H] | 4.180 |
| trifluoromethyl | FC(F)(F)N1CCN(S)CC1 | FC(F)(F)N1[CH]CN(S)CC1 + [H] | 4.181 |
| formyl | O=CN1CCN(S)CC1 | O=CN1[CH]CN(S)CC1 + [H] | 4.205 |
| fluoro | FN1CCN(S)CC1 | FN1[CH]CN(S)CC1 + [H] | 4.225 |